# Bond dissociation enthalpies of CC([SiH3])CO (computed, isolated molecules, 298.15 K, ±0.4 kcal/mol)

bond: radicals formed, bond dissociation enthalpy (kcal/mol)
- O-H: CC([SiH3])C[O] + [H], 104.8
- C-H: [CH2]C([SiH3])CO + [H], 98.4
- C-H: C[C]([SiH3])CO + [H], 94.9
- C-H: CC([SiH3])[CH]O + [H], 94.1
- Si-H: CC([SiH2])CO + [H], 92.5
- C-O: [CH2]C(C)[SiH3] + [OH], 91.8
- C-C: [CH3] + OC[CH][SiH3], 84.6
- C-Si: C[CH]CO + [SiH3], 82.6
- C-C: C[CH][SiH3] + [CH2]O, 81.7